Geometry, calculated (isolated molecules, Å, at the energy minimum):

32
C11H16BNO3
C -0.8649 1.4089 -0.7059
B -0.8734 1.9737 -2.1889
H 0.6690 -0.4280 3.1510
H -1.8738 -2.4887 0.5915
H -1.8233 0.4992 -2.8848
H -3.3658 -1.6041 0.2964
C 2.2546 0.2938 1.1529
N -1.7430 -0.3801 0.7552
C 1.2567 -0.6808 1.1096
H -0.3072 3.4464 -3.2989
C 3.0150 -0.3384 -1.0438
H 3.6887 -0.2017 -1.8774
C 1.1623 -1.4915 -0.0212
O -0.2663 3.1834 -2.3768
C 0.2383 -0.7729 2.2095
H -0.6909 1.1180 1.7422
H 2.3408 0.9286 2.0262
O -1.4309 1.3230 -3.2316
C -1.6155 0.1128 -0.5036
C 3.1289 0.4656 0.0859
H 0.1778 1.2694 -0.4059
C -0.9965 0.0889 1.9069
O -2.1358 -0.4950 -1.4447
H -1.2563 2.1738 -0.0310
H 1.9373 -1.9498 -1.9667
C 2.0323 -1.3207 -1.0931
H 3.8938 1.2277 0.1337
H -1.6664 0.0773 2.7686
H -0.0741 -1.8081 2.3562
C -2.4689 -1.6294 0.9068
H 0.3946 -2.2530 -0.0724
H -2.7371 -1.7482 1.9543

Structure: CN(CCc1ccccc1)C(=O)CB(O)O